Conformers, computed (isolated molecules, atoms numbered as in the SMILES, hydrogens last, machine-learned potential, ±0.1 kcal/mol)

CN(/C=C\Oc1ccccc1)Cc1cccs1:

conformer: shape, relative energy (kcal/mol)
1: C1-N2-C3-C4 -166°; C3-C4-O5-C6 134°; C4-O5-C6-C7 -23°; C1-N2-C12-C13 86°; N2-C12-C13-C14 139°, 0.00
2: C1-N2-C3-C4 2°; C3-C4-O5-C6 94°; C4-O5-C6-C7 172°; C1-N2-C12-C13 -76°; N2-C12-C13-C14 -93°, 0.01
3: C1-N2-C3-C4 10°; C3-C4-O5-C6 -116°; C4-O5-C6-C7 -166°; C1-N2-C12-C13 60°; N2-C12-C13-C14 -108°, 0.03
4: C1-N2-C3-C4 158°; C3-C4-O5-C6 -130°; C4-O5-C6-C7 13°; C1-N2-C12-C13 -82°; N2-C12-C13-C14 6°, 0.28
5: C1-N2-C3-C4 8°; C3-C4-O5-C6 -119°; C4-O5-C6-C7 9°; C1-N2-C12-C13 68°; N2-C12-C13-C14 23°, 1.11

CN(/C=C\P(C)C)CBr:

1: C1-N2-C3-C4 158°; C3-C4-P5-C6 -120°; C1-N2-C8-Br9 -74°, 0.00
2: C1-N2-C3-C4 -7°; C3-C4-P5-C6 -134°; C1-N2-C8-Br9 -72°, 0.66